**Computed reaction enthalpies from bond strengths (gas phase, 298.15 K, bond dissociation enthalpies in kJ/mol, ±2 kJ/mol)**

O=C=NCCCO + CCl -> CC(O)CCN=C=O + Cl; broken C-H in O=C=NCCCO 397, C-Cl in CCl 350; formed C-C in CC(O)CCN=C=O 365, H-Cl in Cl 431; ΔH 747 - 796 = -49 kJ/mol

CS(=O)(=O)c1ccc2c(C(=O)O)c[nH]c2c1 + OO -> O=C(O)O + CS(=O)(=O)c1ccc2c(O)c[nH]c2c1; broken C-C in CS(=O)(=O)c1ccc2c(C(=O)O)c[nH]c2c1 487, O-O in OO 210; formed C-O in O=C(O)O 465, C-O in CS(=O)(=O)c1ccc2c(O)c[nH]c2c1 473; ΔH 697 - 938 = -241 kJ/mol